**Acidities (calculated, gas phase, 298.15 K, ±0.5 kcal/mol)**

**C=CC(C#N)NC=CC**

| ion formed | atom | deprotonation enthalpy (kcal/mol) |
| --- | --- | --- |
| C=C[C-](C#N)NC=CC | C | 351.1 |
| C=CC(C#N)[N-]C=CC | N | 357.1 |

**NCc1cccc(C(=O)NCC(=O)O)c1**

| ion formed | atom | deprotonation enthalpy (kcal/mol) |
| --- | --- | --- |
| NCc1cccc(C(=O)NCC(=O)[O-])c1 | O | 328.6 |
| NCc1cccc(C(=O)[N-]CC(=O)O)c1 | N | 331.8 |
| NCc1cccc(C(=O)N[CH-]C(=O)O)c1 | C | 351.8 |
| [NH-]Cc1cccc(C(=O)NCC(=O)O)c1 | N | 377.2 |

**C=CNC(=O)NP(C)C**

| ion formed | atom | deprotonation enthalpy (kcal/mol) |
| --- | --- | --- |
| C=CNC(=O)[N-]P(C)C | N | 346.7 |
| C=C[N-]C(=O)NP(C)C | N | 347.1 |

**O=C(CC(=O)C1CC1)B(O)O**

| ion formed | atom | deprotonation enthalpy (kcal/mol) |
| --- | --- | --- |
| O=C([CH-]C(=O)C1CC1)B(O)O | C | 323.1 |
| O=C(CC(=O)C1CC1)B([O-])O | O | 345.0 |
| O=C(CC(=O)[C-]1CC1)B(O)O | C | 353.5 |

**CC(=O)OCC(=O)C=CCO**

| ion formed | atom | deprotonation enthalpy (kcal/mol) |
| --- | --- | --- |
| CC(=O)O[CH-]C(=O)C=CCO | C | 345.3 |
| CC(=O)OCC(=O)C=CC[O-] | O | 360.9 |
| [CH2-]C(=O)OCC(=O)C=CCO | C | 361.2 |

**N#CC1CC(=O)N(S)C1**

| ion formed | atom | deprotonation enthalpy (kcal/mol) |
| --- | --- | --- |
| N#CC1CC(=O)N([S-])C1 | S | 331.3 |
| N#CC1[CH-]C(=O)N(S)C1 | C | 353.0 |
| N#C[C-]1CC(=O)N(S)C1 | C | 359.2 |

**NC(=O)CC=CCF**

| ion formed | atom | deprotonation enthalpy (kcal/mol) |
| --- | --- | --- |
| NC(=O)[CH-]C=CCF | C | 351.6 |
| [NH-]C(=O)CC=CCF | N | 354.4 |